Calculated conformers (gas phase, atoms numbered as in the SMILES, hydrogens last, ±0.004 eV)

SC/C=C\c1ccncc1

conformer	shape	ΔE (eV)
1	H11-S1-C2-C3 -50°; S1-C2-C3-C4 110°; C3-C4-C5-C6 -39°	0.000
2	H11-S1-C2-C3 -169°; S1-C2-C3-C4 -103°; C3-C4-C5-C6 -143°	0.011
3	H11-S1-C2-C3 -53°; S1-C2-C3-C4 -102°; C3-C4-C5-C6 -140°	0.017

[N-]=[N+]=C/C=C\CC(N)=O

conformer	shape	ΔE (eV)
1	N2-C3-C4-C5 -178°; C4-C5-C6-C7 -86°; C5-C6-C7-N8 8°; C6-C7-N8-H15 1°	0.000
2	N2-C3-C4-C5 -179°; C4-C5-C6-C7 -64°; C5-C6-C7-N8 -38°; C6-C7-N8-H15 19°	0.003
3	N2-C3-C4-C5 175°; C4-C5-C6-C7 73°; C5-C6-C7-N8 83°; C6-C7-N8-H15 -12°	0.005
4	N2-C3-C4-C5 177°; C4-C5-C6-C7 -159°; C5-C6-C7-N8 151°; C6-C7-N8-H15 180°	0.068
5	N2-C3-C4-C5 178°; C4-C5-C6-C7 -133°; C5-C6-C7-N8 112°; C6-C7-N8-H15 -172°	0.074

[N-]=[N+]=C/C=C/CO

conformer	shape	ΔE (eV)
1	N2-C3-C4-C5 179°; C4-C5-C6-O7 -120°; C5-C6-O7-H13 55°	0.000
2	N2-C3-C4-C5 0°; C4-C5-C6-O7 119°; C5-C6-O7-H13 -53°	0.006
3	N2-C3-C4-C5 -180°; C4-C5-C6-O7 -9°; C5-C6-O7-H13 -65°	0.034
4	N2-C3-C4-C5 -1°; C4-C5-C6-O7 -9°; C5-C6-O7-H13 -66°	0.036
5	N2-C3-C4-C5 0°; C4-C5-C6-O7 -1°; C5-C6-O7-H13 179°	0.047

[N-]=[N+]=C/C=C\CO

conformer	shape	ΔE (eV)
1	N2-C3-C4-C5 -175°; C4-C5-C6-O7 -54°; C5-C6-O7-H13 -50°	0.000
2	N2-C3-C4-C5 -179°; C4-C5-C6-O7 121°; C5-C6-O7-H13 -52°	0.010
3	N2-C3-C4-C5 -178°; C4-C5-C6-O7 131°; C5-C6-O7-H13 171°	0.061
4	N2-C3-C4-C5 -31°; C4-C5-C6-O7 -142°; C5-C6-O7-H13 58°	0.091
5	N2-C3-C4-C5 -31°; C4-C5-C6-O7 -153°; C5-C6-O7-H13 -177°	0.109